## Electron affinities of radicals (calculated, isolated molecules, 298.15 K, from a machine-learned potential, ±3 kJ/mol)

| radical | anion | electron affinity (kJ/mol) |
| --- | --- | --- |
| CC(=O)O[CH]C(=O)Nc1cccc(S(C)(=O)=O)c1 | CC(=O)O[CH-]C(=O)Nc1cccc(S(C)(=O)=O)c1 | 214.6 |
| [CH2]S(=O)(=O)c1cccc(NC(=O)COC(C)=O)c1 | [CH2-]S(=O)(=O)c1cccc(NC(=O)COC(C)=O)c1 | 247.2 |
| [CH2]C(=O)OCC(=O)Nc1cccc(S(C)(=O)=O)c1 | [CH2-]C(=O)OCC(=O)Nc1cccc(S(C)(=O)=O)c1 | 276.7 |
| CC(=O)OCC(=O)[N]c1cccc(S(C)(=O)=O)c1 | CC(=O)OCC(=O)[N-]c1cccc(S(C)(=O)=O)c1 | 328.3 |